Conformers (computed, isolated molecules, atoms numbered as in the SMILES, hydrogens last, from a machine-learned potential, ±0.004 eV)

OCCNc1nsc(OC(F)(F)F)n1:

conformer: shape | energy above the lowest (eV)
1: H15-O1-C2-C3 -46°; O1-C2-C3-N4 88°; C2-C3-N4-C5 -74°; C3-N4-C5-N6 15°; S7-C8-O9-C10 -178°; hydrogen bond O1-H···N6 1.95 Å | 0.000
2: H15-O1-C2-C3 48°; O1-C2-C3-N4 -89°; C2-C3-N4-C5 73°; C3-N4-C5-N6 -15°; S7-C8-O9-C10 -29°; hydrogen bond O1-H···N6 1.96 Å | 0.052
3: H15-O1-C2-C3 -172°; O1-C2-C3-N4 60°; C2-C3-N4-C5 172°; C3-N4-C5-N6 158°; S7-C8-O9-C10 179° | 0.052
4: H15-O1-C2-C3 -59°; O1-C2-C3-N4 59°; C2-C3-N4-C5 88°; C3-N4-C5-N6 163°; S7-C8-O9-C10 179° | 0.054
5: H15-O1-C2-C3 -170°; O1-C2-C3-N4 63°; C2-C3-N4-C5 77°; C3-N4-C5-N6 15°; S7-C8-O9-C10 4° | 0.061

CC(C)c1ccc2cc(N(CO)c3ncc(C#N)s3)ccc2c1:

1: C1-C2-C4-C5 62°; C8-C9-N10-C11 133°; C9-N10-C11-O12 93°; N10-C11-O12-H36 72°; C9-N10-C13-N14 -165° | 0.000
2: C1-C2-C4-C5 -62°; C8-C9-N10-C11 135°; C9-N10-C11-O12 95°; N10-C11-O12-H36 72°; C9-N10-C13-N14 -165° | 0.000
3: C1-C2-C4-C5 -63°; C8-C9-N10-C11 -44°; C9-N10-C11-O12 92°; N10-C11-O12-H36 73°; C9-N10-C13-N14 -164° | 0.009
4: C1-C2-C4-C5 71°; C8-C9-N10-C11 -109°; C9-N10-C11-O12 96°; N10-C11-O12-H36 71°; C9-N10-C13-N14 -163°; hydrogen bond O12-H···N14 2.29 Å | 0.051
5: C1-C2-C4-C5 111°; C8-C9-N10-C11 91°; C9-N10-C11-O12 -70°; N10-C11-O12-H36 72°; C9-N10-C13-N14 172° | 0.182

NCC[C@@H](F)CCO:

1: H9-N1-C2-C3 -64°; N1-C2-C3-C4 -55°; C2-C3-C4-F5 178°; C3-C4-C6-C7 -174°; C4-C6-C7-O8 76° | 0.000
2: H9-N1-C2-C3 -76°; N1-C2-C3-C4 61°; C2-C3-C4-F5 57°; C3-C4-C6-C7 180°; C4-C6-C7-O8 -64° | 0.010
3: H9-N1-C2-C3 178°; N1-C2-C3-C4 -54°; C2-C3-C4-F5 -179°; C3-C4-C6-C7 -56°; C4-C6-C7-O8 -69° | 0.034
4: H9-N1-C2-C3 -63°; N1-C2-C3-C4 -74°; C2-C3-C4-F5 62°; C3-C4-C6-C7 -176°; C4-C6-C7-O8 77° | 0.037
5: H9-N1-C2-C3 -166°; N1-C2-C3-C4 -60°; C2-C3-C4-F5 178°; C3-C4-C6-C7 -173°; C4-C6-C7-O8 76° | 0.052

CC#C/C=C/C=C/c1ccc(N)cc1:

1: C4-C5-C6-C7 180°; C6-C7-C8-C9 180°; C10-C11-N12-H24 26° | 0.000
2: C4-C5-C6-C7 28°; C6-C7-C8-C9 12°; C10-C11-N12-H24 157° | 0.148

C[C@@]1(B(O)O)N[C@H](NC(=O)[C@@]23CCC[C@@H]2CCNC3)CS1:

1: C1-C2-B3-O4 -33°; C2-B3-O4-H25 -174°; C2-B3-O5-H26 176°; N6-C7-N8-C9 174°; C7-N8-C9-O10 7°; C9 on C11 axial; C12 on C11 equatorial; C14 on C15 axial; hydrogen bond N6-H···O5 2.20 Å | 0.000
2: C1-C2-B3-O4 141°; C2-B3-O4-H25 -1°; C2-B3-O5-H26 -177°; N6-C7-N8-C9 70°; C7-N8-C9-O10 7°; hydrogen bond O4-H···N6 2.15 Å | 0.028
3: C1-C2-B3-O4 -115°; C2-B3-O4-H25 -5°; C2-B3-O5-H26 1°; N6-C7-N8-C9 94°; C7-N8-C9-O10 6°; C9 on C11 axial; C12 on C11 equatorial; C14 on C15 axial | 0.039
4: C1-C2-B3-O4 42°; C2-B3-O4-H25 175°; C2-B3-O5-H26 4°; N6-C7-N8-C9 72°; C7-N8-C9-O10 11° | 0.042
5: C1-C2-B3-O4 43°; C2-B3-O4-H25 176°; C2-B3-O5-H26 3°; N6-C7-N8-C9 127°; C7-N8-C9-O10 178°; C9 on C11 axial; C12 on C11 equatorial; C14 on C15 axial | 0.100

C[C@@]1(B(O)O)N[C@H](NC(=O)[C@]23CCC[C@@H]2CCNC3)CS1:

1: C1-C2-B3-O4 -39°; C2-B3-O4-H25 -177°; C2-B3-O5-H26 -2°; N6-C7-N8-C9 68°; C7-N8-C9-O10 4°; C9 on C11 axial; C12 on C11 equatorial; C14 on C15 equatorial; hydrogen bond O5-H···N6 2.14 Å; hydrogen bond N8-H···N18 1.93 Å | 0.000
2: C1-C2-B3-O4 45°; C2-B3-O4-H25 176°; C2-B3-O5-H26 3°; N6-C7-N8-C9 161°; C7-N8-C9-O10 -2°; C9 on C11 axial; C12 on C11 equatorial; C14 on C15 equatorial; hydrogen bond N8-H···N18 1.94 Å | 0.155
3: C1-C2-B3-O4 -38°; C2-B3-O4-H25 -177°; C2-B3-O5-H26 -1°; N6-C7-N8-C9 91°; C7-N8-C9-O10 22°; C9 on C11 axial; C12 on C11 equatorial; C14 on C15 equatorial; hydrogen bond O5-H···N6 2.15 Å | 0.212
4: C1-C2-B3-O4 145°; C2-B3-O4-H25 176°; C2-B3-O5-H26 1°; N6-C7-N8-C9 170°; C7-N8-C9-O10 6°; C9 on C11 axial; C12 on C11 equatorial; C14 on C15 equatorial; hydrogen bond N6-H···O4 2.20 Å; hydrogen bond N18-H···O10 2.17 Å | 0.289
5: C1-C2-B3-O4 -147°; C2-B3-O4-H25 9°; C2-B3-O5-H26 178°; N6-C7-N8-C9 90°; C7-N8-C9-O10 11°; C9 on C11 axial; C12 on C11 equatorial; C14 on C15 equatorial | 0.368